Bonds broken and formed, computed (isolated molecules, 298.15 K, bond dissociation enthalpies in kcal/mol, from a machine-learned potential, ±0.5 kcal/mol)

O=C1CC(CO)CN1 + ClCl -> O=C1CC(CO)C(Cl)N1 + Cl: ΔH -33.1 kcal/mol
  broken: C-H in O=C1CC(CO)CN1 93.5, Cl-Cl in ClCl 57.8
  formed: C-Cl in O=C1CC(CO)C(Cl)N1 81.4, H-Cl in Cl 103.0

NCOCC(F)(F)F + OO -> O + NC(O)OCC(F)(F)F: ΔH -74.6 kcal/mol
  broken: H-C in NCOCC(F)(F)F 95.5, O-O in OO 50.1
  formed: H-O in O 118.6, C-O in NC(O)OCC(F)(F)F 101.6